# Calculated reaction thermochemistry (gas phase, 298.15 K, from a machine-learned potential, ±3 kJ/mol)

| reaction | reaction enthalpy (kJ/mol) | Gibbs energy of reaction (kJ/mol) |
| --- | --- | --- |
| CCc1cc(CC)nc([N+](=O)[O-])c1 + water (O) = CCc1ccnc(CC)c1 + nitric acid (O[N+](=O)[O-]) | 125 | 119 |
| CCc1cc(C(C)Cl)ccn1 + hydrogen chloride (Cl) = CCc1ccnc(CC)c1 + chlorine (ClCl) | 123 | 119 |
| NC(=O)c1ccc(F)cc1Cl + hydrogen chloride (Cl) = NC(=O)c1ccc(F)cc1 + chlorine (ClCl) | 110 | 107 |
| NC(=O)c1ccc(F)cc1[N+](=O)[O-] + water (O) = NC(=O)c1ccc(F)cc1 + nitric acid (O[N+](=O)[O-]) | 95 | 89 |
| ammonia (N) + O=C1OC(C(=O)O)CC1F = NC(=O)C1CC(F)C(=O)O1 + water (O) | -21 | -22 |
| NC(=O)C1CC(F)(Cl)C(=O)O1 + hydrogen chloride (Cl) = NC(=O)C1CC(F)C(=O)O1 + chlorine (ClCl) | 121 | 117 |
| NC(=O)c1cc(CCC2CC2)ccc1[N+](=O)[O-] + water (O) = NC(=O)c1cccc(CCC2CC2)c1 + nitric acid (O[N+](=O)[O-]) | 104 | 97 |
| ethylcyclopropane (CCC1CC1) + Cc1cccc(C(N)=O)c1 = NC(=O)c1cccc(CCC2CC2)c1 + methane (C) | -14 | -1 |
| CCC(C#N)CCC(C)=NO + water (O) = CCC(C#N)CCC(C)=O + hydroxylamine (NO) | 37 | 28 |
| hydrogen cyanide (C#N) + CCC(C)CCC(C)=O = CCC(C#N)CCC(C)=O + methane (C) | -53 | -51 |
| CC(O)(C#N)C(O)Cl = CC(=O)C(O)Cl + hydrogen cyanide (C#N) | 44 | -6 |
| COC(C)(O)C(O)Cl = CC(=O)C(O)Cl + methanol (CO) | 47 | -12 |
| C=NCOC + CCC(=O)OC = COCN=CCC(=O)OC + methane (C) | -30 | -21 |
| methanol (CO) + COCN=CCC(=O)O = COCN=CCC(=O)OC + water (O) | -19 | -15 |
| O=CN1CCC(F)(Cl)CC1=O + hydrogen chloride (Cl) = O=CN1CCC(F)CC1=O + chlorine (ClCl) | 130 | 126 |
| O=CN1CC(Cl)C(F)CC1=O + hydrogen chloride (Cl) = O=CN1CCC(F)CC1=O + chlorine (ClCl) | 119 | 116 |
| C#CCC[SiH2]c1occc1Cl + hydrogen chloride (Cl) = C#CCC[SiH2]c1ccco1 + chlorine (ClCl) | 111 | 107 |
| ethylacetylene (C#CCC) + C[SiH2]c1ccco1 = C#CCC[SiH2]c1ccco1 + methane (C) | -1 | 10 |
| O=C(CCl)NCc1ccncc1Cl + hydrogen chloride (Cl) = O=C(CCl)NCc1ccncc1 + chlorine (ClCl) | 124 | 120 |
| NCc1ccncc1 + O=C(O)CCl = O=C(CCl)NCc1ccncc1 + water (O) | -41 | -32 |